**Geometry and vibrations, computed (isolated molecules, Å, at the energy minimum)**

COC(=O)c1cncc2cc(B(O)O)c(S[C@@H]3C[C@H]3C(F)F)cc12, C15H14BF2NO4S:

38
COC(=O)c1cncc2cc(B(O)O)c(S[C@@H]3C[C@H]3C(F)F)cc12
C -0.78 0.32 -3.41
C -0.36 0.68 -5.67
N -4.12 -0.46 -1.87
O -1.26 0.23 -4.65
H 0.56 0.10 -5.64
C 2.04 0.47 2.05
H -0.12 1.73 -5.53
C 3.93 1.96 2.98
C 0.20 -1.02 0.68
H -3.42 0.18 -3.71
C -3.11 -0.12 -2.72
C -2.43 -0.88 -0.19
H 1.28 -2.15 3.01
C -1.78 -0.12 -2.39
H -0.88 0.53 -6.61
O 0.54 -2.26 3.63
H 3.98 0.91 1.09
H 1.78 1.73 0.24
H -1.57 -2.37 4.69
C 1.95 1.77 1.31
F 2.99 2.42 3.86
C -3.77 -0.82 -0.66
H -4.57 -1.09 0.02
H -2.95 -1.56 1.78
F 4.70 1.07 3.65
H 1.65 0.45 3.06
H 0.76 -0.33 -1.26
C -1.39 -0.52 -1.08
S 1.93 -1.06 1.15
O -1.77 -2.03 3.82
O 0.33 0.72 -3.16
C 3.28 1.29 1.82
C -0.06 -0.60 -0.61
H 1.48 2.59 1.83
H 4.56 2.80 2.69
B -0.64 -1.90 3.07
C -0.83 -1.38 1.59
C -2.13 -1.29 1.12

Frequencies (harmonic, cm-1): 10, 25, 29, 37, 48, 70, 79, 97, 106, 118, 128, 162, 172, 186, 216, 226, 235, 256, 269, 303, 334, 347, 359, 372, 395, 415, 448, 454, 503, 529, 544, 550, 560, 568, 631, 648, 657, 677, 687, 728, 738, 748, 776, 801, 806, 808, 878, 918, 926, 929, 938, 956, 966, 991, 996, 1014, 1027, 1035, 1079, 1080, 1092, 1107, 1118, 1132, 1140, 1150, 1183, 1186, 1211, 1228, 1232, 1241, 1285, 1287, 1316, 1336, 1346, 1383, 1384, 1401, 1410, 1430, 1444, 1445, 1460, 1480, 1495, 1497, 1508, 1517, 1598, 1613, 1656, 1770, 3067, 3099, 3150, 3150, 3154, 3178, 3183, 3183, 3186, 3215, 3242, 3247, 3672, 3859
Zero-point energy: 176.2 kcal/mol
Entropy at 298.15 K (vibrations below 60 cm^-1 counted as 60): 658.8 J/(mol K)
Rotational constants (GHz): 0.300, 0.128, 0.098

C[P@@](CC(F)(F)F)[C@@]1(N)CN[C@](F)(Cl)[C@@H]1N, C7H13ClF4N3P:

29
C[P@@](CC(F)(F)F)[C@@]1(N)CN[C@](F)(Cl)[C@@H]1N
H 1.63 -0.34 -1.38
C 1.32 1.45 1.86
H -1.59 1.32 1.68
F 4.07 0.54 -1.78
H -0.79 -2.51 -1.22
C -1.73 0.32 1.26
H -1.89 -0.38 2.09
H -1.14 0.34 -1.62
H 0.58 1.94 2.50
C 2.04 0.34 -0.62
N -2.86 0.34 0.33
C -0.53 -0.17 0.41
H 2.58 -0.25 0.12
H -3.78 0.33 0.76
H -0.81 -1.66 -2.60
H 2.20 2.08 1.81
H 0.77 -1.73 0.47
H 1.58 0.48 2.29
Cl -3.02 -2.36 0.03
C 3.03 1.24 -1.30
P 0.64 1.27 0.17
N 0.11 -1.29 1.09
F 2.49 1.89 -2.33
C -2.66 -0.66 -0.61
N -0.52 -1.63 -1.64
F -3.48 -0.53 -1.68
C -1.18 -0.54 -0.96
F 3.53 2.16 -0.47
H -0.58 -1.99 1.34

Frequencies (harmonic, cm-1): 28, 40, 55, 80, 109, 122, 146, 185, 200, 214, 226, 254, 274, 275, 282, 304, 359, 364, 374, 381, 384, 397, 506, 524, 540, 543, 565, 610, 639, 657, 709, 739, 776, 792, 823, 831, 863, 879, 892, 921, 938, 994, 1016, 1053, 1087, 1093, 1129, 1153, 1181, 1197, 1234, 1246, 1265, 1285, 1297, 1308, 1319, 1334, 1338, 1376, 1429, 1466, 1470, 1475, 1482, 1525, 1661, 1675, 3025, 3040, 3054, 3055, 3095, 3119, 3130, 3140, 3478, 3507, 3564, 3581, 3592
Zero-point energy: 137.6 kcal/mol
Entropy at 298.15 K (vibrations below 60 cm^-1 counted as 60): 552.4 J/(mol K)
Rotational constants (GHz): 0.857, 0.223, 0.208

C[P@@](CC(F)(F)F)[C@@]1(N)CN[C@](F)(Cl)[C@H]1N, C7H13ClF4N3P:

29
C[P@@](CC(F)(F)F)[C@@]1(N)CN[C@](F)(Cl)[C@H]1N
C 1.46 -1.58 0.39
H -0.15 2.34 -0.70
N -2.18 2.04 -0.13
H 2.11 2.15 0.20
C 2.23 1.12 0.52
C -2.45 0.96 -0.99
N -1.38 -1.33 -1.21
F 2.37 -2.69 -1.48
H -1.27 0.63 2.24
F -1.93 1.17 -2.27
P 1.13 0.03 -0.46
F 2.84 -3.48 0.46
H 2.02 1.04 1.59
H 3.26 0.83 0.32
H 0.57 -2.20 0.28
F 3.74 -1.64 -0.20
H -0.49 2.54 1.03
H -2.51 2.93 -0.49
H -0.54 -0.79 1.99
C -0.74 1.97 0.14
H -2.37 -0.59 0.44
H -0.92 -1.00 -2.05
H -2.22 -1.81 -1.49
C 2.60 -2.35 -0.21
C -0.49 0.46 0.37
H 1.67 -1.44 1.45
C -1.71 -0.22 -0.34
Cl -4.18 0.69 -1.21
N -0.46 0.21 1.81

Frequencies (harmonic, cm-1): 26, 43, 47, 81, 120, 142, 161, 191, 194, 210, 218, 252, 262, 272, 309, 324, 332, 354, 375, 384, 392, 426, 496, 498, 540, 544, 553, 630, 656, 693, 711, 776, 782, 814, 824, 857, 864, 897, 921, 941, 950, 960, 994, 1053, 1064, 1085, 1114, 1139, 1150, 1190, 1230, 1239, 1258, 1265, 1300, 1313, 1320, 1326, 1332, 1370, 1423, 1454, 1471, 1474, 1485, 1524, 1658, 1665, 3014, 3040, 3062, 3088, 3118, 3131, 3131, 3142, 3468, 3500, 3555, 3561, 3585
Zero-point energy: 137.7 kcal/mol
Entropy at 298.15 K (vibrations below 60 cm^-1 counted as 60): 549.1 J/(mol K)
Rotational constants (GHz): 0.880, 0.222, 0.203

C[P@@](CC(F)(F)F)[C@]1(N)CN[C@@](F)(Cl)[C@@H]1N, C7H13ClF4N3P:

29
C[P@@](CC(F)(F)F)[C@]1(N)CN[C@@](F)(Cl)[C@@H]1N
H 2.46 0.12 1.26
F 2.04 -2.82 -2.84
H 2.29 0.98 -0.11
H 0.36 2.57 0.20
H 1.69 -0.59 -1.52
H 0.17 -1.29 -2.06
C -0.13 0.85 2.16
C -1.58 1.81 0.59
H -0.31 2.37 -1.94
C -1.46 -1.60 0.09
C 0.51 0.57 0.79
H -1.53 -2.65 -0.19
F 0.85 -3.74 -1.30
F 2.75 -2.84 -0.81
H 0.38 1.70 2.61
C -0.18 1.66 -0.05
H -0.84 0.84 -1.78
P 0.31 -1.26 0.41
F -2.56 1.29 -0.22
H -1.89 -0.99 -0.71
H -2.03 -1.44 1.00
Cl -2.04 3.55 0.75
H -0.08 -0.00 2.84
N -1.52 1.13 1.81
C 0.97 -1.38 -1.32
C 1.65 -2.70 -1.56
N -0.12 1.49 -1.47
H -2.11 1.50 2.54
N 1.94 0.87 0.83

Frequencies (harmonic, cm-1): 22, 33, 60, 71, 98, 135, 146, 176, 205, 212, 234, 245, 267, 276, 296, 301, 322, 337, 354, 372, 389, 410, 512, 528, 537, 541, 561, 568, 626, 655, 711, 712, 772, 804, 810, 853, 860, 880, 904, 919, 927, 956, 1002, 1073, 1082, 1089, 1147, 1152, 1167, 1190, 1227, 1247, 1265, 1272, 1296, 1310, 1324, 1334, 1334, 1357, 1437, 1446, 1466, 1468, 1472, 1537, 1651, 1673, 3017, 3043, 3072, 3080, 3090, 3128, 3149, 3151, 3480, 3509, 3568, 3591, 3605
Zero-point energy: 137.4 kcal/mol
Entropy at 298.15 K (vibrations below 60 cm^-1 counted as 60): 555.2 J/(mol K)
Rotational constants (GHz): 0.940, 0.218, 0.216